**Computed geometry and vibrations (isolated molecules, Å, at the energy minimum)**

CCOC[C@@H]1[C@@H]2O[C@@H](OC)S[C@H](Br)[C@H]12, C9H15BrO3S

Harmonic vibrations (cm^-1): 29, 43, 64, 68, 87, 114, 127, 135, 170, 200, 217, 230, 250, 278, 316, 364, 378, 448, 469, 496, 571, 614, 687, 715, 761, 806, 819, 824, 858, 890, 933, 975, 997, 1032, 1055, 1072, 1083, 1126, 1138, 1145, 1159, 1170, 1180, 1184, 1188, 1202, 1220, 1258, 1288, 1306, 1308, 1335, 1356, 1368, 1387, 1399, 1418, 1448, 1478, 1485, 1492, 1498, 1509, 1515, 1518, 1536, 2982, 3005, 3015, 3023, 3050, 3050, 3066, 3096, 3128, 3130, 3135, 3155, 3159, 3160, 3174
Zero-point energy: 622.7 kJ/mol
Entropy at 298.15 K (vibrations below 60 cm^-1 counted as 60): 535.3 J/(mol K)
Rotational constants (GHz): 0.461, 0.369, 0.237

29
C9H15BrO3S
C 2.160 0.451 0.710
O -2.289 -0.349 0.198
O 1.120 -0.481 0.627
C -3.174 0.396 1.009
H 4.807 -1.370 0.305
C 0.861 0.056 -1.828
Br 0.408 2.758 -2.662
C -4.131 -0.563 1.674
H -2.603 0.958 1.756
H -1.930 1.164 -1.160
S 1.713 2.043 -0.027
H -4.704 -1.106 0.925
H 1.096 -1.931 -0.853
C -0.471 -0.395 -1.274
C -1.384 0.494 -0.487
H -3.583 -1.283 2.279
H -0.823 1.111 0.219
H -1.000 -1.096 -1.905
H 3.181 -2.010 0.643
H -3.718 1.123 0.393
H 2.289 0.634 1.780
H -4.822 -0.021 2.317
C 1.470 1.419 -1.704
H 1.124 -0.402 -2.773
C 0.801 -0.907 -0.668
C 3.850 -1.158 0.767
H 3.993 -0.970 1.834
H 2.424 1.434 -2.218
O 3.336 0.000 0.122

CCOC[C@@H]1C[C@@H]2CCN[C@@H](CC)[C@@H]2C[C@H](B(O)OCO)[C@H]1N, C16H33BN2O4

Harmonic vibrations (cm^-1): 18, 37, 53, 59, 66, 79, 81, 96, 107, 117, 145, 158, 170, 177, 202, 216, 225, 247, 251, 260, 280, 290, 302, 317, 330, 338, 367, 378, 401, 410, 424, 448, 468, 506, 522, 534, 549, 573, 599, 634, 662, 674, 727, 767, 774, 799, 815, 825, 842, 858, 875, 899, 923, 929, 938, 952, 962, 975, 997, 1020, 1022, 1025, 1045, 1050, 1058, 1067, 1078, 1080, 1096, 1103, 1104, 1116, 1121, 1142, 1145, 1160, 1168, 1180, 1182, 1185, 1196, 1202, 1224, 1236, 1242, 1264, 1281, 1292, 1294, 1300, 1305, 1306, 1312, 1326, 1330, 1347, 1355, 1360, 1367, 1370, 1385, 1387, 1394, 1400, 1404, 1408, 1411, 1413, 1418, 1419, 1426, 1428, 1449, 1452, 1476, 1484, 1487, 1490, 1493, 1495, 1506, 1506, 1509, 1514, 1517, 1522, 1536, 1538, 1644, 2933, 2941, 2960, 2977, 2978, 2984, 2992, 3001, 3005, 3011, 3017, 3027, 3028, 3032, 3035, 3039, 3046, 3047, 3068, 3071, 3074, 3102, 3111, 3123, 3128, 3131, 3133, 3145, 3418, 3472, 3537, 3562, 3793
Zero-point energy: 1328.5 kJ/mol
Entropy at 298.15 K (vibrations below 60 cm^-1 counted as 60): 684.4 J/(mol K)
Rotational constants (GHz): 0.282, 0.184, 0.151

56
C16H33BN2O4
H -3.045 -0.553 1.414
H 1.878 3.129 -2.284
H 0.409 0.763 -2.329
N 0.085 3.221 -1.991
H -1.878 -2.461 2.554
H 4.661 2.668 -1.351
H -1.299 3.365 1.426
C 0.719 -0.242 -0.469
H 0.681 2.739 -0.076
H -1.313 -5.176 0.247
O 5.164 1.894 -1.078
C 0.086 2.265 -0.860
H -0.790 -3.475 -2.248
H 1.629 -0.828 -0.592
H -1.919 2.897 -0.661
C -1.336 2.051 -0.278
C -0.321 1.802 3.280
O 3.346 0.472 -1.460
C -1.095 -3.575 -1.204
H 0.677 0.037 0.583
H -2.573 -2.929 1.002
C -1.798 -2.309 1.477
H -0.311 2.867 3.540
C 0.872 1.085 3.863
H -0.209 -3.591 1.394
H -1.327 -0.251 1.714
H -2.067 0.865 -1.895
C -1.822 -0.604 -0.361
N -0.447 -2.665 1.066
H -1.440 -5.705 -1.423
H -0.343 4.095 -1.711
H 0.871 1.171 4.949
B 2.360 1.391 -1.665
C -0.918 -5.019 -0.757
C -0.254 -2.585 -0.382
C -0.465 -1.135 -0.844
H -0.502 -1.166 -1.941
H -1.258 1.377 3.661
C 0.845 1.013 -1.347
H -2.309 1.931 1.658
H -3.173 1.024 -0.556
O 2.705 2.614 -2.167
O -0.275 1.656 1.874
C -1.360 2.285 1.234
C -2.029 -0.847 1.135
H 0.137 -5.298 -0.750
H 1.796 1.514 3.480
H 4.688 1.056 -2.891
C -2.122 0.834 -0.800
H 0.796 -2.838 -0.563
H -2.588 -1.201 -0.871
C 4.671 0.829 -1.823
H 5.296 -0.030 -1.604
H 0.845 0.030 3.595
H -0.480 2.849 -2.747
H -2.153 -3.310 -1.167

CCOC[C@@H]1C[C@@H]2CCN[C@@H](CC)[C@H]2C[C@H](B(O)OCO)[C@@H]1N, C16H33BN2O4

Harmonic vibrations (cm^-1): 15, 27, 37, 43, 51, 62, 69, 72, 108, 114, 132, 136, 149, 180, 192, 214, 223, 226, 245, 250, 258, 266, 281, 295, 322, 324, 338, 343, 394, 417, 426, 459, 481, 498, 506, 523, 528, 542, 574, 620, 637, 661, 676, 689, 753, 791, 801, 805, 808, 846, 848, 880, 890, 900, 910, 936, 939, 955, 974, 994, 1016, 1021, 1030, 1043, 1059, 1069, 1080, 1083, 1092, 1098, 1102, 1116, 1117, 1118, 1130, 1138, 1157, 1167, 1175, 1183, 1191, 1208, 1212, 1216, 1230, 1260, 1273, 1278, 1290, 1299, 1303, 1316, 1322, 1325, 1334, 1337, 1343, 1350, 1359, 1363, 1370, 1373, 1391, 1395, 1397, 1400, 1406, 1409, 1414, 1419, 1420, 1430, 1432, 1439, 1482, 1482, 1488, 1495, 1497, 1499, 1501, 1503, 1506, 1514, 1517, 1521, 1526, 1539, 1657, 2963, 2969, 2988, 2991, 2994, 3000, 3005, 3008, 3014, 3022, 3031, 3032, 3036, 3043, 3044, 3045, 3047, 3049, 3060, 3066, 3080, 3088, 3094, 3108, 3122, 3132, 3133, 3150, 3500, 3512, 3586, 3812, 3880
Zero-point energy: 1324.6 kJ/mol
Entropy at 298.15 K (vibrations below 60 cm^-1 counted as 60): 703.8 J/(mol K)
Rotational constants (GHz): 0.219, 0.199, 0.115

56
C16H33BN2O4
C 1.823 1.298 4.718
C -2.073 0.924 -2.624
H -1.139 0.464 -2.953
H -1.049 1.374 -0.064
O 1.511 -2.567 -2.679
C 3.802 -1.310 -3.254
C -2.881 1.134 0.994
C 0.706 -0.657 -1.077
C 1.422 -0.677 0.293
H 2.446 -0.344 0.110
O 4.351 -2.456 -2.688
H 4.613 -0.605 -3.393
H -0.883 0.713 2.498
H -3.339 2.464 -0.631
H 0.604 0.391 -1.378
H -3.391 0.362 1.580
H -3.859 1.734 -3.525
H 1.486 0.365 5.186
H 0.714 -2.995 -2.364
C 0.835 0.292 1.328
H 2.291 -2.169 1.407
C -0.654 0.118 1.612
B 1.709 -1.342 -2.092
H 1.352 2.125 5.245
H -4.754 1.912 0.237
C -2.926 1.270 -3.835
C -1.883 -0.554 -0.526
H 0.693 -2.371 1.217
H -0.923 -1.643 -2.086
H -2.679 1.970 1.669
H -3.090 -0.903 -2.258
H 3.639 1.463 5.850
C -0.669 -1.340 -1.064
H 3.318 -1.531 -4.206
H 3.671 2.320 4.303
C -2.783 -0.034 -1.666
H -1.792 1.839 -2.100
H -0.877 -0.924 1.880
H -0.573 -2.276 -0.508
C 1.643 0.233 2.614
C 3.333 1.414 4.805
H -4.597 -0.157 -0.766
C -3.785 1.592 -0.145
H -3.176 0.370 -4.400
O 1.327 1.367 3.394
H -2.506 -1.270 0.027
H 0.976 1.303 0.928
C -1.563 0.566 0.467
H 3.832 0.560 4.352
H 3.653 -3.116 -2.664
H 2.714 0.213 2.377
H -2.401 1.950 -4.504
H 1.407 -0.679 3.180
O 2.858 -0.680 -2.401
N -4.019 0.573 -1.164
N 1.535 -2.072 0.742